Distorted molecules: computed positions (Å) and forces (eV/Å, ±0.009); atoms in the order of the SMILES, hydrogens last

NC[C@@H]1C=N1:

Energy above the relaxed shape: 0.18 eV

| atom | x (Å) | y (Å) | z (Å) | Fx (eV/Å) | Fy (eV/Å) | Fz (eV/Å) |
| --- | --- | --- | --- | --- | --- | --- |
| N1 | -0.23 | 1.25 | 0.63 | -1.00 | -0.12 | -0.60 |
| C2 | 0.80 | 0.44 | 0.03 | 0.52 | -0.38 | 1.67 |
| C3 | 0.21 | -0.84 | -0.46 | 1.32 | 0.37 | -0.23 |
| C4 | -1.16 | -1.00 | -0.71 | -0.29 | -1.33 | 1.82 |
| N5 | -0.80 | -1.60 | 0.37 | -0.71 | 0.91 | -1.05 |
| H6 | 0.11 | 2.11 | 0.97 | 0.49 | 0.96 | 0.31 |
| H7 | -0.68 | 0.78 | 1.38 | -0.18 | -0.39 | 0.38 |
| H8 | 1.22 | 1.01 | -0.78 | 0.36 | 0.03 | -0.43 |
| H9 | 1.60 | 0.20 | 0.79 | -0.26 | 0.09 | -0.86 |
| H10 | 0.90 | -1.47 | -0.97 | 0.63 | -0.37 | -0.39 |
| H11 | -2.04 | -0.91 | -1.27 | -0.86 | 0.24 | -0.61 |

COCC/C(O)=C/C=O:

Energy above the relaxed shape: 1.18 eV

| atom | x (Å) | y (Å) | z (Å) | Fx (eV/Å) | Fy (eV/Å) | Fz (eV/Å) |
| --- | --- | --- | --- | --- | --- | --- |
| C1 | -2.64 | -1.07 | -0.87 | -0.33 | 1.37 | 3.93 |
| O2 | -1.64 | -0.31 | -0.13 | -1.28 | -2.11 | 0.36 |
| C3 | -1.06 | 0.61 | -0.92 | -0.51 | 2.38 | -2.43 |
| C4 | -0.04 | 1.33 | -0.17 | 3.26 | 0.14 | 1.14 |
| C5 | 1.14 | 0.41 | 0.31 | -3.07 | 2.58 | -9.10 |
| O6 | 1.75 | -0.06 | -0.82 | 1.60 | -1.43 | 3.11 |
| C7 | 1.48 | 0.21 | 1.51 | 2.82 | -2.06 | 5.19 |
| C8 | 2.60 | -0.69 | 1.78 | -1.47 | 0.76 | 1.71 |
| O9 | 3.20 | -1.26 | 0.88 | 0.81 | -0.42 | -0.27 |
| H10 | -3.43 | -0.40 | -1.12 | -0.64 | 0.53 | -0.57 |
| H11 | -3.05 | -1.75 | -0.12 | 0.27 | -0.15 | -0.60 |
| H12 | -2.21 | -1.50 | -1.68 | 1.03 | -1.41 | -2.17 |
| H13 | -1.76 | 1.41 | -1.27 | -0.14 | -0.45 | 0.30 |
| H14 | -0.64 | 0.27 | -1.86 | 0.20 | -0.78 | -0.01 |
| H15 | -0.42 | 1.74 | 0.72 | -1.01 | 0.68 | 1.26 |
| H16 | 0.39 | 2.20 | -0.72 | -0.21 | -0.85 | 0.07 |
| H17 | 2.50 | -0.66 | -0.32 | -1.27 | 0.96 | -1.66 |
| H18 | 0.91 | 0.62 | 2.30 | -0.35 | 0.36 | 0.82 |
| H19 | 2.80 | -0.86 | 2.88 | 0.26 | -0.09 | -1.08 |

C[S@@](=O)c1cc(-c2ccc([N+](=O)[O-])cc2)on1:

Energy above the relaxed shape: 0.91 eV

| atom | x (Å) | y (Å) | z (Å) | Fx (eV/Å) | Fy (eV/Å) | Fz (eV/Å) |
| --- | --- | --- | --- | --- | --- | --- |
| C1 | -1.51 | -2.42 | -4.21 | 0.73 | -0.61 | -2.34 |
| S2 | -0.43 | -3.22 | -3.04 | -0.54 | 0.83 | 0.43 |
| O3 | 0.96 | -3.01 | -3.47 | -0.07 | 0.04 | 0.12 |
| C4 | -0.79 | -1.92 | -1.77 | 7.85 | -3.79 | -3.26 |
| C5 | 0.31 | -1.36 | -1.07 | -0.84 | 1.26 | 0.75 |
| C6 | -0.38 | -0.56 | -0.18 | 1.97 | -0.48 | -0.65 |
| C7 | 0.05 | 0.38 | 0.83 | 0.00 | 1.42 | 1.74 |
| C8 | -0.88 | 1.11 | 1.61 | -0.21 | -1.34 | -1.19 |
| C9 | -0.46 | 1.99 | 2.57 | -0.58 | 0.59 | 1.25 |
| C10 | 0.89 | 2.15 | 2.78 | 0.86 | -0.30 | -1.05 |
| N11 | 1.33 | 3.08 | 3.78 | 0.84 | 2.49 | 1.25 |
| O12 | 2.55 | 3.29 | 3.88 | -0.92 | -0.66 | -0.13 |
| O13 | 0.50 | 3.75 | 4.42 | 0.35 | -1.13 | -0.64 |
| C14 | 1.88 | 1.54 | 1.98 | -2.03 | 0.29 | 1.65 |
| C15 | 1.43 | 0.62 | 1.09 | -0.36 | -1.35 | -2.37 |
| O16 | -1.68 | -0.73 | -0.37 | -1.51 | 1.09 | 1.71 |
| N17 | -1.88 | -1.65 | -1.34 | -6.82 | 1.24 | 1.20 |
| H18 | -1.12 | -1.44 | -4.50 | 0.03 | -0.10 | 0.39 |
| H19 | -1.52 | -3.03 | -5.16 | 0.05 | 0.42 | 1.01 |
| H20 | -2.50 | -2.36 | -3.83 | -0.87 | 0.07 | 0.56 |
| H21 | 1.36 | -1.45 | -1.23 | 0.20 | -0.17 | -0.17 |
| H22 | -1.94 | 0.91 | 1.48 | 0.25 | 0.17 | -0.05 |
| H23 | -1.18 | 2.52 | 3.23 | 0.62 | -0.38 | -0.60 |
| H24 | 2.89 | 1.72 | 2.22 | 1.01 | 0.12 | -0.10 |
| H25 | 2.12 | 0.07 | 0.44 | 0.00 | 0.29 | 0.50 |

CS/C=C/OCC=O:

Energy above the relaxed shape: 6.85 eV

| atom | x (Å) | y (Å) | z (Å) | Fx (eV/Å) | Fy (eV/Å) | Fz (eV/Å) |
| --- | --- | --- | --- | --- | --- | --- |
| C1 | 1.72 | -2.24 | -1.15 | -10.37 | 9.09 | 6.34 |
| S2 | 2.28 | -0.78 | 0.15 | 2.28 | -2.39 | -0.78 |
| C3 | 1.05 | 0.37 | 0.31 | -1.13 | -1.59 | -1.85 |
| C4 | 0.29 | 0.21 | 1.35 | -5.05 | 8.55 | -3.08 |
| O5 | -0.83 | 1.23 | 1.73 | 2.41 | -3.94 | -0.71 |
| C6 | -1.34 | 1.76 | 0.57 | -7.76 | 0.60 | 3.92 |
| C7 | -2.18 | 0.89 | -0.30 | 0.37 | 3.15 | -8.24 |
| O8 | -2.48 | 1.18 | -1.64 | 1.52 | -1.24 | 7.71 |
| H9 | 0.93 | -2.64 | -0.70 | -2.74 | -2.42 | 1.72 |
| H10 | 1.47 | -1.69 | -1.90 | -1.81 | 3.05 | -4.75 |
| H11 | 2.48 | -2.59 | -1.29 | 14.91 | -8.02 | -2.31 |
| H12 | 0.53 | 0.61 | -0.55 | -0.14 | 1.82 | -1.92 |
| H13 | 0.53 | -0.35 | 2.04 | 1.85 | -5.46 | 7.69 |
| H14 | -0.67 | 2.24 | 0.09 | 3.93 | 3.42 | -3.37 |
| H15 | -2.28 | 2.59 | 1.02 | 2.80 | -1.95 | -1.37 |
| H16 | -2.32 | -0.08 | -0.01 | -1.07 | -2.66 | 1.01 |